# Computed bond dissociation enthalpies (gas phase, 298.15 K, some bonds left out, ±0.02 eV)

## O=CCOC(=O)C(O)c1ccccc1

| bond | radicals formed | bond dissociation enthalpy (eV) |
| --- | --- | --- |
| C-H | O=CCOC(=O)[C](O)c1ccccc1 + hydrogen atom, [H] | 3.319 |
| C-O | O=CCOC(=O)[CH]c1ccccc1 + hydroxyl radical, [OH] | 3.443 |
| C-C | O=[C]OCC=O + O[CH]c1ccccc1 | 3.451 |
| C-C | formyl radical, [CH]=O + [CH2]OC(=O)C(O)c1ccccc1 | 3.524 |
| C-C | O=CCOC(=O)[CH]O + phenyl radical, [c]1ccccc1 | 3.796 |
| C-H | O=C[CH]OC(=O)C(O)c1ccccc1 + hydrogen atom, [H] | 3.878 |
| C-H | O=[C]COC(=O)C(O)c1ccccc1 + hydrogen atom, [H] | 3.894 |
| C-O | [O]CC=O + O=[C]C(O)c1ccccc1 | 4.406 |
| O-H | [O]C(C(=O)OCC=O)c1ccccc1 + hydrogen atom, [H] | 4.786 |
| C-H | O=CCOC(=O)C(O)c1c[c]ccc1 + hydrogen atom, [H] | 4.888 |
| C-H | O=CCOC(=O)C(O)c1cc[c]cc1 + hydrogen atom, [H] | 4.896 |
| C-H | O=CCOC(=O)C(O)c1[c]cccc1 + hydrogen atom, [H] | 4.903 |

## CCP(C)c1nnsn1

| bond | radicals formed | bond dissociation enthalpy (eV) |
| --- | --- | --- |
| C-P | ethyl radical, [CH2]C + C[P]c1nnsn1 | 3.044 |
| C-P | CC[P]c1nnsn1 + methyl radical, [CH3] | 3.144 |
| C-C | methyl radical, [CH3] + [CH2]P(C)c1nnsn1 | 3.709 |
| C-P | CC[P]C + [c]1nnsn1 | 3.973 |
| C-H | C[CH]P(C)c1nnsn1 + hydrogen atom, [H] | 4.171 |
| C-H | [CH2]P(CC)c1nnsn1 + hydrogen atom, [H] | 4.255 |
| C-H | [CH2]CP(C)c1nnsn1 + hydrogen atom, [H] | 4.316 |

## NC(CCO)=NO

| bond | radicals formed | bond dissociation enthalpy (eV) |
| --- | --- | --- |
| N-O | [N]=C(N)CCO + hydroxyl radical, [OH] | 2.908 |
| C-C | [CH2]C(N)=NO + [CH2]O | 3.443 |
| O-H | NC(CCO)=N[O] + hydrogen atom, [H] | 3.851 |
| C-H | NC([CH]CO)=NO + hydrogen atom, [H] | 3.957 |
| N-H | [NH]C(CCO)=NO + hydrogen atom, [H] | 3.990 |
| C-H | NC(C[CH]O)=NO + hydrogen atom, [H] | 4.131 |
| C-O | [CH2]CC(N)=NO + hydroxyl radical, [OH] | 4.183 |
| C-N | amino radical, [NH2] + OCC[C]=NO | 4.516 |
| C-C | N[C]=NO + [CH2]CO | 4.548 |
| O-H | NC(CC[O])=NO + hydrogen atom, [H] | 4.591 |

## CC(C)c1ccc2cc(Cl)oc2c1

| bond | radicals formed | bond dissociation enthalpy (eV) |
| --- | --- | --- |
| C-C | methyl radical, [CH3] + C[CH]c1ccc2cc(Cl)oc2c1 | 3.278 |
| C-H | C[C](C)c1ccc2cc(Cl)oc2c1 + hydrogen atom, [H] | 3.740 |
| C-C | isopropyl radical, C[CH]C + Clc1cc2cc[c]cc2o1 | 4.387 |
| C-Cl | CC(C)c1ccc2c[c]oc2c1 + chlorine atom, [Cl] | 4.393 |
| C-H | [CH2]C(C)c1ccc2cc(Cl)oc2c1 + hydrogen atom, [H] | 4.404 |
| C-H | CC(C)c1[c]cc2cc(Cl)oc2c1 + hydrogen atom, [H] | 4.881 |
| C-H | CC(C)c1c[c]c2cc(Cl)oc2c1 + hydrogen atom, [H] | 4.918 |
| C-H | CC(C)c1[c]c2oc(Cl)cc2cc1 + hydrogen atom, [H] | 4.975 |
| C-H | CC(C)c1ccc2[c]c(Cl)oc2c1 + hydrogen atom, [H] | 5.259 |

## NCc1cccc(C(=O)NCC(F)(F)F)c1

| bond | radicals formed | bond dissociation enthalpy (eV) |
| --- | --- | --- |
| C-N | amino radical, [NH2] + [CH2]c1cccc(C(=O)NCC(F)(F)F)c1 | 3.209 |
| C-H | N[CH]c1cccc(C(=O)NCC(F)(F)F)c1 + hydrogen atom, [H] | 3.479 |
| C-C | [CH2]NC(=O)c1cccc(CN)c1 + F[C](F)F | 4.000 |
| C-H | NCc1cccc(C(=O)N[CH]C(F)(F)F)c1 + hydrogen atom, [H] | 4.078 |
| C-N | [NH]C(=O)c1cccc(CN)c1 + [CH2]C(F)(F)F | 4.153 |
| C-C | [CH2]N + O=C(NCC(F)(F)F)c1c[c]ccc1 | 4.171 |
| C-N | NCc1cccc([C]=O)c1 + [NH]CC(F)(F)F | 4.208 |
| N-H | [NH]Cc1cccc(C(=O)NCC(F)(F)F)c1 + hydrogen atom, [H] | 4.336 |
| C-C | NCc1c[c]ccc1 + O=[C]NCC(F)(F)F | 4.465 |
| N-H | NCc1cccc(C(=O)[N]CC(F)(F)F)c1 + hydrogen atom, [H] | 4.664 |
| C-H | NCc1cc[c]c(C(=O)NCC(F)(F)F)c1 + hydrogen atom, [H] | 4.821 |
| C-H | NCc1[c]c(C(=O)NCC(F)(F)F)ccc1 + hydrogen atom, [H] | 4.831 |
| C-H | NCc1[c]ccc(C(=O)NCC(F)(F)F)c1 + hydrogen atom, [H] | 4.890 |
| C-H | NCc1c[c]cc(C(=O)NCC(F)(F)F)c1 + hydrogen atom, [H] | 4.894 |
| C-F | NCc1cccc(C(=O)NC[C](F)F)c1 + fluorine atom, [F] | 5.547 |

## CCCBOC(C)=O

| bond | radicals formed | bond dissociation enthalpy (eV) |
| --- | --- | --- |
| C-C | ethyl radical, [CH2]C + [CH2]BOC(C)=O | 3.539 |
| C-O | CCCB[O] + acetyl radical, C[C]=O | 3.767 |
| C-C | methyl radical, [CH3] + [CH2]CBOC(C)=O | 3.788 |
| C-C | CCCBO[C]=O + methyl radical, [CH3] | 3.970 |
| C-H | CC[CH]BOC(C)=O + hydrogen atom, [H] | 3.977 |
| C-H | C[CH]CBOC(C)=O + hydrogen atom, [H] | 4.164 |
| C-H | [CH2]C(=O)OBCCC + hydrogen atom, [H] | 4.250 |
| C-H | [CH2]CCBOC(C)=O + hydrogen atom, [H] | 4.394 |
| C-B | [CH2]CC + [BH]OC(C)=O | 4.511 |
| B-H | CCC[B]OC(C)=O + hydrogen atom, [H] | 4.602 |
| B-O | [BH]CCC + CC([O])=O | 5.919 |

## COC1COC(F)C1

| bond | radicals formed | bond dissociation enthalpy (eV) |
| --- | --- | --- |
| C-O | methyl radical, [CH3] + [O]C1COC(F)C1 | 3.651 |
| C-O | methoxy radical, C[O] + FC1C[CH]CO1 | 3.664 |
| C-H | [CH2]OC1COC(F)C1 + hydrogen atom, [H] | 4.157 |
| C-H | CO[C]1COC(F)C1 + hydrogen atom, [H] | 4.175 |
| C-H | COC1[CH]OC(F)C1 + hydrogen atom, [H] | 4.186 |
| C-H | COC1CO[C](F)C1 + hydrogen atom, [H] | 4.362 |
| C-H | COC1[CH]C(F)OC1 + hydrogen atom, [H] | 4.398 |
| C-F | COC1C[CH]OC1 + fluorine atom, [F] | 5.105 |

## OB(O)C1CNC2COCCC2C1

| bond | radicals formed | bond dissociation enthalpy (eV) |
| --- | --- | --- |
| C-H | OB(O)C1CN[C]2COCCC2C1 + hydrogen atom, [H] | 4.069 |
| C-H | OB(O)C1[CH]NC2COCCC2C1 + hydrogen atom, [H] | 4.072 |
| N-H | OB(O)C1C[N]C2COCCC2C1 + hydrogen atom, [H] | 4.164 |
| C-H | OB(O)C1CNC2CO[CH]CC2C1 + hydrogen atom, [H] | 4.178 |
| C-H | OB(O)[C]1CNC2COCCC2C1 + hydrogen atom, [H] | 4.196 |
| C-H | OB(O)C1CNC2[CH]OCCC2C1 + hydrogen atom, [H] | 4.210 |
| C-H | OB(O)C1CNC2COCC[C]2C1 + hydrogen atom, [H] | 4.241 |
| C-H | OB(O)C1[CH]C2CCOCC2NC1 + hydrogen atom, [H] | 4.254 |
| C-H | OB(O)C1CNC2COC[CH]C2C1 + hydrogen atom, [H] | 4.382 |
| C-B | O[B]O + [CH]1CNC2COCCC2C1 | 4.594 |
| O-H | [O]B(O)C1CNC2COCCC2C1 + hydrogen atom, [H] | 4.952 |
| B-O | hydroxyl radical, [OH] + O[B]C1CNC2COCCC2C1 | 6.508 |